Tautomers, computed (isolated molecules, 298.15 K, machine-learned potential, ±3 kJ/mol)

{"tautomer_a": "Nc1ccc(C=C(O)CC(O)=C(F)F)cc1", "tautomer_b": "Nc1ccc(CC(=O)C=C(O)C(F)F)cc1", "delta_h_a_to_b_kj_per_mol": -105.1, "delta_g_a_to_b_kj_per_mol": -104.3}
{"tautomer_a": "Nc1ccc(CC(O)=CC(O)=C(F)F)cc1", "tautomer_b": "Nc1ccc(CC(=O)C=C(O)C(F)F)cc1", "delta_h_a_to_b_kj_per_mol": -99.1, "delta_g_a_to_b_kj_per_mol": -96.8}
{"tautomer_a": "Nc1ccc(C=C(O)C=C(O)C(F)F)cc1", "tautomer_b": "Nc1ccc(CC(=O)C=C(O)C(F)F)cc1", "delta_h_a_to_b_kj_per_mol": -53.7, "delta_g_a_to_b_kj_per_mol": -51.7}
{"tautomer_a": "Nc1ccc(CC(=O)CC(=O)C(F)F)cc1", "tautomer_b": "Nc1ccc(CC(=O)C=C(O)C(F)F)cc1", "delta_h_a_to_b_kj_per_mol": -15.3, "delta_g_a_to_b_kj_per_mol": -10.9}
{"tautomer_a": "Nc1ccc(C=C(O)CC=O)cc1", "tautomer_b": "Nc1ccc(CC(=O)C=CO)cc1", "delta_h_a_to_b_kj_per_mol": -45.0, "delta_g_a_to_b_kj_per_mol": -42.3}
{"tautomer_a": "Nc1ccc(C=C(O)C=CO)cc1", "tautomer_b": "Nc1ccc(CC(=O)C=CO)cc1", "delta_h_a_to_b_kj_per_mol": -51.2, "delta_g_a_to_b_kj_per_mol": -50.7}
{"tautomer_a": "Nc1ccc(CC(O)=CC=O)cc1", "tautomer_b": "Nc1ccc(CC(=O)C=CO)cc1", "delta_h_a_to_b_kj_per_mol": -3.4, "delta_g_a_to_b_kj_per_mol": -3.7}
{"tautomer_a": "Nc1ccc(CC(=O)CC=O)cc1", "tautomer_b": "Nc1ccc(CC(=O)C=CO)cc1", "delta_h_a_to_b_kj_per_mol": -15.7, "delta_g_a_to_b_kj_per_mol": -10.6}